Bond dissociation enthalpies, computed (isolated molecules, 298.15 K, machine-learned potential, ±3 kJ/mol)

Clc1ccc(C2C=CC3=CC=CC32)cc1:

bond  radicals formed                      bond dissociation enthalpy (kJ/mol)
C-Cl  [Cl] + [c]1ccc(C2C=CC3=CC=CC32)cc1   406
C-C   Clc1cc[c]cc1 + [CH]1C=CC2=CC=CC12    354
C-H   Clc1[c]cc(C2C=CC3=CC=CC32)cc1 + [H]  478
C-H   Clc1c[c]c(C2C=CC3=CC=CC32)cc1 + [H]  472
C-H   Clc1ccc([C]2C=CC3=CC=CC23)cc1 + [H]  311
C-H   Clc1ccc(C2[C]=CC3=CC=CC32)cc1 + [H]  478
C-H   Clc1ccc(C2C=[C]C3=CC=CC32)cc1 + [H]  479
C-H   Clc1ccc(C2C=CC3=[C]C=CC32)cc1 + [H]  483
C-H   Clc1ccc(C2C=CC3=C[C]=CC32)cc1 + [H]  480
C-H   Clc1ccc(C2C=CC3=CC=[C]C32)cc1 + [H]  484
C-H   Clc1ccc(C2C=CC3=CC=C[C]32)cc1 + [H]  309

COC(=O)CC(=S)OCc1ccncc1:

bond  radicals formed                    bond dissociation enthalpy (kJ/mol)
C-O   [CH3] + [O]C(=O)CC(=S)OCc1ccncc1   373
C-O   C[O] + O=[C]CC(=S)OCc1ccncc1       419
C-C   CO[C]=O + [CH2]C(=S)OCc1ccncc1     341
C-C   [CH2]C(=O)OC + S=[C]OCc1ccncc1     355
C-O   COC(=O)C[C]=S + [O]Cc1ccncc1       405
C-O   COC(=O)CC([O])=S + [CH2]c1ccncc1   226
C-C   [CH2]OC(=S)CC(=O)OC + [c]1ccncc1   426
C-H   [CH2]OC(=O)CC(=S)OCc1ccncc1 + [H]  418
C-H   COC(=O)[CH]C(=S)OCc1ccncc1 + [H]   374
C-H   COC(=O)CC(=S)O[CH]c1ccncc1 + [H]   366
C-H   COC(=O)CC(=S)OCc1[c]cncc1 + [H]    473
C-H   COC(=O)CC(=S)OCc1c[c]ncc1 + [H]    449

O=C(Nc1ncno1)c1cncnc1:

bond  radicals formed                bond dissociation enthalpy (kJ/mol)
C-N   O=[C]c1cncnc1 + [NH]c1ncno1    346
C-N   [NH]C(=O)c1cncnc1 + [c]1ncno1  480
C-C   O=[C]Nc1ncno1 + [c]1cncnc1     417
N-H   O=C([N]c1ncno1)c1cncnc1 + [H]  414
C-H   O=C(Nc1n[c]no1)c1cncnc1 + [H]  497
C-H   O=C(Nc1ncno1)c1[c]ncnc1 + [H]  434
C-H   O=C(Nc1ncno1)c1cn[c]nc1 + [H]  458

C=Cc1nc2ccc(C(=O)OC)cc2[nH]1:

bond  radicals formed                         bond dissociation enthalpy (kJ/mol)
C-C   [CH]=C + COC(=O)c1ccc2n[c][nH]c2c1      512
C-C   C=Cc1nc2cc[c]cc2[nH]1 + CO[C]=O         456
C-O   C=Cc1nc2ccc([C]=O)cc2[nH]1 + C[O]       420
C-O   C=Cc1nc2ccc(C([O])=O)cc2[nH]1 + [CH3]   365
C-H   [CH]=Cc1nc2ccc(C(=O)OC)cc2[nH]1 + [H]   464
C-H   C=[C]c1nc2ccc(C(=O)OC)cc2[nH]1 + [H]    448
C-H   C=Cc1nc2[c]cc(C(=O)OC)cc2[nH]1 + [H]    481
C-H   C=Cc1nc2c[c]c(C(=O)OC)cc2[nH]1 + [H]    477
C-H   [CH2]OC(=O)c1ccc2nc(C=C)[nH]c2c1 + [H]  415
C-H   C=Cc1nc2ccc(C(=O)OC)[c]c2[nH]1 + [H]    480
N-H   C=CC1=Nc2ccc(C(=O)OC)cc2[N]1 + [H]      408

COCCc1cccc(C#N)c1:

bond  radicals formed               bond dissociation enthalpy (kJ/mol)
C-O   [CH3] + N#Cc1cccc(CC[O])c1    352
C-O   C[O] + [CH2]Cc1cccc(C#N)c1    362
C-C   [CH2]OC + [CH2]c1cccc(C#N)c1  315
C-C   [CH2]COC + N#Cc1c[c]ccc1      438
C-C   COCCc1c[c]ccc1 + [C]#N        561
C-H   [CH2]OCCc1cccc(C#N)c1 + [H]   404
C-H   CO[CH]Cc1cccc(C#N)c1 + [H]    398
C-H   COC[CH]c1cccc(C#N)c1 + [H]    376
C-H   COCCc1[c]ccc(C#N)c1 + [H]     472
C-H   COCCc1c[c]cc(C#N)c1 + [H]     473
C-H   COCCc1cc[c]c(C#N)c1 + [H]     480
C-H   COCCc1[c]c(C#N)ccc1 + [H]     478

Oc1cc(-c2ccc(C(F)(F)F)cc2)ccn1:

bond  radicals formed                         bond dissociation enthalpy (kJ/mol)
C-O   [OH] + FC(F)(F)c1ccc(-c2c[c]ncc2)cc1    483
C-C   Oc1c[c]ccn1 + FC(F)(F)c1cc[c]cc1        494
C-C   Oc1cc(-c2cc[c]cc2)ccn1 + F[C](F)F       462
C-F   Oc1cc(-c2ccc([C](F)F)cc2)ccn1 + [F]     494
O-H   [O]c1cc(-c2ccc(C(F)(F)F)cc2)ccn1 + [H]  409
C-H   Oc1[c]c(-c2ccc(C(F)(F)F)cc2)ccn1 + [H]  480
C-H   Oc1cc(-c2[c]cc(C(F)(F)F)cc2)ccn1 + [H]  474
C-H   Oc1cc(-c2c[c]c(C(F)(F)F)cc2)ccn1 + [H]  478
C-H   Oc1cc(-c2ccc(C(F)(F)F)cc2)[c]cn1 + [H]  480
C-H   Oc1cc(-c2ccc(C(F)(F)F)cc2)c[c]n1 + [H]  455